Computed positions (Å) and forces (kJ/mol/Å, ±0.9), a distorted molecule. Atoms in the order of the SMILES, hydrogens last

**CC(=O)[C@H]1C[C@@H]1CCl**

Energy above the relaxed shape: 566.8 kJ/mol

{"atoms": ["C", "C", "O", "C", "C", "C", "C", "Cl", "H", "H", "H", "H", "H", "H", "H", "H", "H"],
 "positions": [[0.253, 0.516, 2.349], [-0.395, 0.264, 1.27], [-1.643, 0.56, 1.556], [0.053, -0.496, 0.09], [-0.842, -1.291, -0.81], [-0.153, 0.297, -1.095], [0.552, 0.03, -2.236], [1.837, 1.434, -1.951], [0.682, -0.277, 2.879], [-0.277, 1.098, 3.107], [1.167, 0.977, 2.225], [1.201, -0.596, 0.301], [-0.631, -2.087, -1.128], [-1.897, -1.413, -0.177], [-1.045, 0.989, -1.18], [0.14, 0.259, -3.184], [1.22, -0.921, -2.254]],
 "forces": [[575.0, 271.8, 819.8], [-1108.1, -170.2, -338.6], [207.0, -114.2, -352.4], [377.0, 85.2, 171.7], [-591.1, 1174.9, 836.7], [-678.4, -199.4, 4.8], [526.8, -41.8, -186.7], [52.6, -10.2, -82.4], [13.6, -212.8, 59.2], [-4.6, -16.3, -47.6], [225.7, 163.0, -74.6], [-185.4, -84.3, -79.2], [390.2, -1052.2, -516.5], [233.6, 91.2, -207.3], [147.1, -53.5, 49.5], [-47.4, 7.3, -63.2], [-133.6, 161.4, 6.7]]}